## Electron affinities of radicals, calculated (isolated molecules, 298.15 K, machine-learned potential, ±2 kJ/mol)

| radical | anion | electron affinity (kJ/mol) |
| --- | --- | --- |
| CN(C)C[N]C(=O)CN(C)C | CN(C)C[N-]C(=O)CN(C)C | 276 |
| CN(C)[CH]C(=O)NCN(C)C | CN(C)[CH-]C(=O)NCN(C)C | 125 |
| [NH]c1ccc(C2CCC(S)CC2)cc1 | [NH-]c1ccc(C2CCC(S)CC2)cc1 | 163 |
| Nc1ccc(C2CCC([S])CC2)cc1 | Nc1ccc(C2CCC([S-])CC2)cc1 | 212 |
| C=C(C)C1[CH]C(=O)OC1 | C=C(C)C1[CH-]C(=O)OC1 | 189 |
| COC(C)([O])CCl | COC(C)([O-])CCl | 277 |
| CCCC(CCC[O])c1ccccc1 | CCCC(CCC[O-])c1ccccc1 | 193 |
| COC(=O)[CH]C(=O)NCOC(C)=O | COC(=O)[CH-]C(=O)NCOC(C)=O | 281 |
| COC(=O)CC(=O)[N]COC(C)=O | COC(=O)CC(=O)[N-]COC(C)=O | 317 |
| [CH2]C(=O)OCNC(=O)CC(=O)OC | [CH2-]C(=O)OCNC(=O)CC(=O)OC | 215 |
| [CH2]C(=O)Nc1occc1NC(=O)NC(N)c1ccncc1 | [CH2-]C(=O)Nc1occc1NC(=O)NC(N)c1ccncc1 | 260 |
| CC(=O)[N]c1occc1NC(=O)NC(N)c1ccncc1 | CC(=O)[N-]c1occc1NC(=O)NC(N)c1ccncc1 | 260 |
| CC(=O)Nc1occc1[N]C(=O)NC(N)c1ccncc1 | CC(=O)Nc1occc1[N-]C(=O)NC(N)c1ccncc1 | 240 |
| CC(=O)Nc1occc1NC(=O)[N]C(N)c1ccncc1 | CC(=O)Nc1occc1NC(=O)[N-]C(N)c1ccncc1 | 316 |
| CC(=O)Nc1occc1NC(=O)NC([NH])c1ccncc1 | CC(=O)Nc1occc1NC(=O)NC([NH-])c1ccncc1 | 210 |
| C=CC1C[CH]C(=O)O1 | C=CC1C[CH-]C(=O)O1 | 174 |
| COCN1C=C[N]C=C1 | COCN1C=C[N-]C=C1 | 62 |
| C[Si](C)(C)C1=N[N]C(C2CCC2)=C1 | C[Si](C)(C)c1cc(C2CCC2)[n-]n1 | 287 |
| O=C1[CH]C(CO)CCN1O | O=C1[CH-]C(CO)CCN1O | 208 |
| [O]CC1CCN(O)C(=O)C1 | O=C1CC(C[O-])CCN1O | 235 |
| [O]N1CCC(CO)CC1=O | O=C1CC(CO)CCN1[O-] | 157 |